Effects of one substituent, calculated (isolated molecules, 298.15 K, from a machine-learned potential, ±0.02 eV)

Bond dissociation enthalpy

| substituent | molecule | product | bond dissociation enthalpy (eV) |
| --- | --- | --- | --- |
| bromo | CC(CCBr)C(C)(C)C | C[CH]C(C)(C)C + [CH2]CBr | 3.633 |
| H | CCC(C)C(C)(C)C | [CH2]C + C[CH]C(C)(C)C | 3.662 |
| mercapto | CC(CCS)C(C)(C)C | C[CH]C(C)(C)C + [CH2]CS | 3.673 |
| tert-butyl | CC(CCC(C)(C)C)C(C)(C)C | C[CH]C(C)(C)C + [CH2]CC(C)(C)C | 3.676 |
| methyl | CCCC(C)C(C)(C)C | [CH2]CC + C[CH]C(C)(C)C | 3.679 |
| ethyl | CCCCC(C)C(C)(C)C | [CH2]CCC + C[CH]C(C)(C)C | 3.680 |
| isopropyl | CC(C)CCC(C)C(C)(C)C | [CH2]CC(C)C + C[CH]C(C)(C)C | 3.683 |
| aminomethyl | CC(CCCN)C(C)(C)C | C[CH]C(C)(C)C + [CH2]CCN | 3.688 |
| methylthio | CSCCC(C)C(C)(C)C | [CH2]CSC + C[CH]C(C)(C)C | 3.688 |
| hydroxymethyl | CC(CCCO)C(C)(C)C | C[CH]C(C)(C)C + [CH2]CCO | 3.692 |
| methylsulfonyl | CC(CCS(C)(=O)=O)C(C)(C)C | C[CH]C(C)(C)C + [CH2]CS(C)(=O)=O | 3.693 |
| amino | CC(CCN)C(C)(C)C | C[CH]C(C)(C)C + [CH2]CN | 3.693 |
| methoxycarbonyl | COC(=O)CCC(C)C(C)(C)C | [CH2]CC(=O)OC + C[CH]C(C)(C)C | 3.701 |
| hydroxy | CC(CCO)C(C)(C)C | C[CH]C(C)(C)C + [CH2]CO | 3.703 |
| cyclopropyl | CC(CCC1CC1)C(C)(C)C | C[CH]C(C)(C)C + [CH2]CC1CC1 | 3.703 |
| dimethylamino | CC(CCN(C)C)C(C)(C)C | C[CH]C(C)(C)C + [CH2]CN(C)C | 3.708 |
| vinyl | C=CCCC(C)C(C)(C)C | [CH2]CC=C + C[CH]C(C)(C)C | 3.709 |
| formyl | CC(CCC=O)C(C)(C)C | C[CH]C(C)(C)C + [CH2]CC=O | 3.711 |
| chloro | CC(CCCl)C(C)(C)C | C[CH]C(C)(C)C + [CH2]CCl | 3.713 |
| benzyl | CC(CCCc1ccccc1)C(C)(C)C | C[CH]C(C)(C)C + [CH2]CCc1ccccc1 | 3.717 |
| acetyl | CC(=O)CCC(C)C(C)(C)C | [CH2]CC(C)=O + C[CH]C(C)(C)C | 3.723 |
| carboxy | CC(CCC(=O)O)C(C)(C)C | C[CH]C(C)(C)C + [CH2]CC(=O)O | 3.732 |
| methoxy | COCCC(C)C(C)(C)C | [CH2]COC + C[CH]C(C)(C)C | 3.736 |
| carbamoyl | CC(CCC(N)=O)C(C)(C)C | C[CH]C(C)(C)C + [CH2]CC(N)=O | 3.738 |
| trifluoromethyl | CC(CCC(F)(F)F)C(C)(C)C | C[CH]C(C)(C)C + [CH2]CC(F)(F)F | 3.745 |
| phenyl | CC(CCc1ccccc1)C(C)(C)C | C[CH]C(C)(C)C + [CH2]Cc1ccccc1 | 3.750 |
| ethynyl | C#CCCC(C)C(C)(C)C | C#CC[CH2] + C[CH]C(C)(C)C | 3.750 |
| fluoro | CC(CCF)C(C)(C)C | C[CH]C(C)(C)C + [CH2]CF | 3.755 |
| acetamido | CC(=O)NCCC(C)C(C)(C)C | [CH2]CNC(C)=O + C[CH]C(C)(C)C | 3.766 |
| acetoxy | CC(=O)OCCC(C)C(C)(C)C | [CH2]COC(C)=O + C[CH]C(C)(C)C | 3.777 |
| cyano | CC(CCC#N)C(C)(C)C | C[CH]C(C)(C)C + [CH2]CC#N | 3.782 |
| nitro | CC(CC[N+](=O)[O-])C(C)(C)C | C[CH]C(C)(C)C + [CH2]C[N+](=O)[O-] | 3.801 |

| substituent | molecule | product | bond dissociation enthalpy (eV) |
| --- | --- | --- | --- |
| tert-butyl | CC(C)(C)c1ccc(Br)nn1 | CC(C)(C)c1c[c]c(Br)nn1 + [H] | 4.861 |
| dimethylamino | CN(C)c1ccc(Br)nn1 | CN(C)c1c[c]c(Br)nn1 + [H] | 4.864 |
| isopropyl | CC(C)c1ccc(Br)nn1 | CC(C)c1c[c]c(Br)nn1 + [H] | 4.866 |
| ethyl | CCc1ccc(Br)nn1 | CCc1c[c]c(Br)nn1 + [H] | 4.870 |
| methyl | Cc1ccc(Br)nn1 | Cc1c[c]c(Br)nn1 + [H] | 4.873 |
| aminomethyl | NCc1ccc(Br)nn1 | NCc1c[c]c(Br)nn1 + [H] | 4.873 |
| cyclopropyl | Brc1ccc(C2CC2)nn1 | Brc1[c]cc(C2CC2)nn1 + [H] | 4.873 |
| phenyl | Brc1ccc(-c2ccccc2)nn1 | Brc1[c]cc(-c2ccccc2)nn1 + [H] | 4.876 |
| benzyl | Brc1ccc(Cc2ccccc2)nn1 | Brc1[c]cc(Cc2ccccc2)nn1 + [H] | 4.878 |
| H | Brc1cccnn1 | Brc1[c]ccnn1 + [H] | 4.880 |
| vinyl | C=Cc1ccc(Br)nn1 | C=Cc1c[c]c(Br)nn1 + [H] | 4.882 |
| amino | Nc1ccc(Br)nn1 | Nc1c[c]c(Br)nn1 + [H] | 4.883 |
| ethynyl | C#Cc1ccc(Br)nn1 | C#Cc1c[c]c(Br)nn1 + [H] | 4.886 |
| methylthio | CSc1ccc(Br)nn1 | CSc1c[c]c(Br)nn1 + [H] | 4.890 |
| acetyl | CC(=O)c1ccc(Br)nn1 | CC(=O)c1c[c]c(Br)nn1 + [H] | 4.893 |
| mercapto | Sc1ccc(Br)nn1 | Sc1c[c]c(Br)nn1 + [H] | 4.894 |
| bromo | Brc1ccc(Br)nn1 | Brc1[c]cc(Br)nn1 + [H] | 4.894 |
| methoxy | COc1ccc(Br)nn1 | COc1c[c]c(Br)nn1 + [H] | 4.895 |
| methoxycarbonyl | COC(=O)c1ccc(Br)nn1 | COC(=O)c1c[c]c(Br)nn1 + [H] | 4.898 |
| chloro | Clc1ccc(Br)nn1 | Clc1c[c]c(Br)nn1 + [H] | 4.899 |
| formyl | O=Cc1ccc(Br)nn1 | O=Cc1c[c]c(Br)nn1 + [H] | 4.903 |
| acetamido | CC(=O)Nc1ccc(Br)nn1 | CC(=O)Nc1c[c]c(Br)nn1 + [H] | 4.905 |
| acetoxy | CC(=O)Oc1ccc(Br)nn1 | CC(=O)Oc1c[c]c(Br)nn1 + [H] | 4.906 |
| trifluoromethyl | FC(F)(F)c1ccc(Br)nn1 | FC(F)(F)c1c[c]c(Br)nn1 + [H] | 4.906 |
| hydroxymethyl | OCc1ccc(Br)nn1 | OCc1c[c]c(Br)nn1 + [H] | 4.907 |
| hydroxy | Oc1ccc(Br)nn1 | Oc1c[c]c(Br)nn1 + [H] | 4.908 |
| carbamoyl | NC(=O)c1ccc(Br)nn1 | NC(=O)c1c[c]c(Br)nn1 + [H] | 4.908 |
| fluoro | Fc1ccc(Br)nn1 | Fc1c[c]c(Br)nn1 + [H] | 4.913 |
| cyano | N#Cc1ccc(Br)nn1 | N#Cc1c[c]c(Br)nn1 + [H] | 4.916 |
| methylsulfonyl | CS(=O)(=O)c1ccc(Br)nn1 | CS(=O)(=O)c1c[c]c(Br)nn1 + [H] | 4.924 |
| carboxy | O=C(O)c1ccc(Br)nn1 | O=C(O)c1c[c]c(Br)nn1 + [H] | 4.931 |
| nitro | O=[N+]([O-])c1ccc(Br)nn1 | O=[N+]([O-])c1c[c]c(Br)nn1 + [H] | 4.935 |

Deprotonation enthalpy

| substituent | molecule | product | deprotonation enthalpy (eV) |
| --- | --- | --- | --- |
| carboxy | C=CC(=O)CC(=O)O | C=CC(=O)[CH-]C(=O)O | 14.164 |
| nitro | C=CC(=O)C[N+](=O)[O-] | C=CC(=O)[CH-][N+](=O)[O-] | 14.301 |
| 4-cyanophenyl | C=CC(=O)Cc1ccc(C#N)cc1 | C=CC(=O)[CH-]c1ccc(C#N)cc1 | 14.397 |
| carbamoyl | C=CC(=O)CC(N)=O | C=CC(=O)[CH-]C(N)=O | 14.592 |
| carboxymethyl | C=CC(=O)CCC(=O)O | C=CC(=O)[CH-]CC(=O)O | 14.594 |
| acetyl | C=CC(=O)CC(C)=O | C=CC(=O)[CH-]C(C)=O | 14.656 |
| 4-chlorophenyl | C=CC(=O)Cc1ccc(Cl)cc1 | C=CC(=O)[CH-]c1ccc(Cl)cc1 | 14.754 |
| dihydroxyboryl | C=CC(=O)CB(O)O | C=CC(=O)[CH-]B(O)O | 14.833 |
| 4-fluorophenyl | C=CC(=O)Cc1ccc(F)cc1 | C=CC(=O)[CH-]c1ccc(F)cc1 | 14.865 |
| methylsulfinyl | C=CC(=O)CS(C)=O | C=CC(=O)[CH-]S(C)=O | 14.890 |
| trifluoromethyl | C=CC(=O)CC(F)(F)F | C=CC(=O)[CH-]C(F)(F)F | 14.954 |
| methoxycarbonyl | C=CC(=O)CC(=O)OC | C=CC(=O)[CH-]C(=O)OC | 14.964 |
| difluoromethyl | C=CC(=O)CC(F)F | C=CC(=O)[CH-]C(F)F | 15.020 |
| 2-furyl | C=CC(=O)Cc1ccco1 | C=CC(=O)[CH-]c1ccco1 | 15.053 |
| 4-aminophenyl | C=CC(=O)Cc1ccc(N)cc1 | C=CC(=O)[CH-]c1ccc(N)cc1 | 15.106 |
| 2-hydroxyethyl | C=CC(=O)CCCO | C=CC(=O)[CH-]CCO | 15.110 |
| cyanomethyl | C=CC(=O)CCC#N | C=CC(=O)[CH-]CC#N | 15.136 |
| trifluoromethoxy | C=CC(=O)COC(F)(F)F | C=CC(=O)[CH-]OC(F)(F)F | 15.137 |
| propynyl | C=CC(=O)CC#CC | C=CC(=O)[CH-]C#CC | 15.140 |
| isopropenyl | C=CC(=O)CC(=C)C | C=CC(=O)[CH-]C(=C)C | 15.165 |
| vinyl | C=CCC(=O)C=C | C=C[CH-]C(=O)C=C | 15.214 |
| phenoxy | C=CC(=O)COc1ccccc1 | C=CC(=O)[CH-]Oc1ccccc1 | 15.275 |
| oxiranyl | C=CC(=O)CC1CO1 | C=CC(=O)[CH-]C1CO1 | 15.278 |
| fluoromethyl | C=CC(=O)CCF | C=CC(=O)[CH-]CF | 15.300 |
| hydroxymethyl | C=CC(=O)CCO | C=CC(=O)[CH-]CO | 15.314 |
| methylthio | C=CC(=O)CSC | C=CC(=O)[CH-]SC | 15.315 |
| trimethylsilyl | C=CC(=O)C[Si](C)(C)C | C=CC(=O)[CH-][Si](C)(C)C | 15.321 |
| bromo | C=CC(=O)CBr | C=CC(=O)[CH-]Br | 15.327 |
| dimethylphosphino | C=CC(=O)CP(C)C | C=CC(=O)[CH-]P(C)C | 15.330 |
| chloro | C=CC(=O)CCl | C=CC(=O)[CH-]Cl | 15.342 |
| methoxymethyl | C=CC(=O)CCOC | C=CC(=O)[CH-]COC | 15.402 |
| benzyl | C=CC(=O)CCc1ccccc1 | C=CC(=O)[CH-]Cc1ccccc1 | 15.410 |
| aminomethyl | C=CC(=O)CCN | C=CC(=O)[CH-]CN | 15.500 |
| methoxy | C=CC(=O)COC | C=CC(=O)[CH-]OC | 15.538 |
| cyclobutyl | C=CC(=O)CC1CCC1 | C=CC(=O)[CH-]C1CCC1 | 15.555 |
| dimethylamino | C=CC(=O)CN(C)C | C=CC(=O)[CH-]N(C)C | 15.571 |
| isopropyl | C=CC(=O)CC(C)C | C=CC(=O)[CH-]C(C)C | 15.615 |
| cyclopropyl | C=CC(=O)CC1CC1 | C=CC(=O)[CH-]C1CC1 | 15.617 |
| ethyl | C=CC(=O)CCC | C=CC(=O)[CH-]CC | 15.661 |
| H | C=CC(C)=O | C=CC([CH2-])=O | 15.784 |